**Conformers (calculated, gas phase, atoms numbered as in the SMILES, hydrogens last, from a machine-learned potential, ±0.4 kJ/mol)**

C1C[C@@H]2CC[C@@H]2CNCO1

conformer	shape	ΔE (kJ/mol)
1	differs in other angles	0.00
2	differs in other angles	5.67
3	differs in other angles	10.08
4	differs in other angles	10.94

COc1ccc([C@@H]2O[C@@H]2C2CC2)cc1

conformer	shape	ΔE (kJ/mol)
1	C1-O2-C3-C4 -180°; C5-C6-C7-O8 -178°; O8-C9-C10-C11 165°	0.00
2	C1-O2-C3-C4 -1°; C5-C6-C7-O8 -177°; O8-C9-C10-C11 95°	0.51
3	C1-O2-C3-C4 0°; C5-C6-C7-O8 -28°; O8-C9-C10-C11 -12°	4.64
4	C1-O2-C3-C4 179°; C5-C6-C7-O8 14°; O8-C9-C10-C11 178°	9.23